Heats of reaction, computed (gas phase, 298.15 K, ±3 kJ/mol):

reaction: ΔH (kJ/mol), Gibbs energy of reaction (kJ/mol), log10 K
- CC(C)c1cc(N(C)C)cc(Br)c1[N+](=O)[O-] + O (water) = CC(C)c1cc(Br)cc(N(C)C)c1 + O[N+](=O)[O-] (nitric acid): 102, 97, -17.0
- CN(C)c1cc(Br)cc(C(C)(C)Cl)c1 + Cl (hydrogen chloride) = CC(C)c1cc(Br)cc(N(C)C)c1 + ClCl (chlorine): 130, 124, -21.8
- CC(C)c1cc(Br)cc(N(C)C)c1Cl + Cl (hydrogen chloride) = CC(C)c1cc(Br)cc(N(C)C)c1 + ClCl (chlorine): 110, 104, -18.2
- CC (ethane) + CCc1cc(Br)cc(N(C)C)c1 = CC(C)c1cc(Br)cc(N(C)C)c1 + C (methane): -16, -11, 2.0
- CC(C)c1cc(Br)cc(N(C)C)c1[N+](=O)[O-] + O (water) = CC(C)c1cc(Br)cc(N(C)C)c1 + O[N+](=O)[O-] (nitric acid): 100, 93, -16.2
- CC(C)c1cc(Cl)cc(N(C)C)c1 + Br (hydrogen bromide) = CC(C)c1cc(Br)cc(N(C)C)c1 + Cl (hydrogen chloride): -5, -5, 0.9
- CC(C)c1cc(Br)cc(N(C)CCl)c1 + Cl (hydrogen chloride) = CC(C)c1cc(Br)cc(N(C)C)c1 + ClCl (chlorine): 137, 133, -23.3
- CC(C)c1cc(Br)c(Cl)c(N(C)C)c1 + Cl (hydrogen chloride) = CC(C)c1cc(Br)cc(N(C)C)c1 + ClCl (chlorine): 104, 98, -17.2